Reaction enthalpies from bond strengths (computed, gas phase, 298.15 K, bond dissociation enthalpies in kJ/mol, from a machine-learned potential, ±2 kJ/mol):

CC(CS)CBr + OO -> O + CC(CBr)C(O)S
Broken: H-C in CC(CS)CBr 395, O-O in OO 210
Formed: H-O in O 496, C-O in CC(CBr)C(O)S 376
ΔH = 605 - 872 = -267 kJ/mol

CC(CS)CC(F)(F)F + Cl -> CC(CS)CCl + FC(F)F
Broken: C-C in CC(CS)CC(F)(F)F 424, Cl-H in Cl 431
Formed: C-Cl in CC(CS)CCl 361, C-H in FC(F)F 446
ΔH = 855 - 807 = 48 kJ/mol

CC(CS)CN(C)C + BrBr -> CC(Br)CS + CN(C)CBr
Broken: C-C in CC(CS)CN(C)C 334, Br-Br in BrBr 192
Formed: C-Br in CC(Br)CS 293, C-Br in CN(C)CBr 290
ΔH = 526 - 583 = -57 kJ/mol

CCCC(C)CBr + N -> CCN + CC(C)CBr
Broken: C-C in CCCC(C)CBr 372, N-H in N 449
Formed: C-N in CCN 356, C-H in CC(C)CBr 426
ΔH = 821 - 782 = 39 kJ/mol